**Geometry, calculated (gas phase, Å, at the energy minimum)**

18
C7H6N4O
H 2.4154 1.2652 0.1770
H 1.9474 0.7356 1.7819
N -1.7038 -3.5630 -1.6939
O 1.4824 3.8098 1.7027
N -2.6236 -2.5931 -1.6519
N -0.0009 2.3851 0.7943
C -0.9811 -1.1654 -0.6747
H 3.2240 1.9666 1.6023
C -0.4925 -3.2821 -1.2292
C 1.2762 2.7010 1.2755
C -0.6325 0.1066 -0.1460
C -0.3595 1.1983 0.2955
C -2.2783 -1.4190 -1.1557
C 2.2859 1.5959 1.2064
H -0.6758 3.1323 0.8421
N -0.0620 -2.1259 -0.7122
H -3.0448 -0.6576 -1.1354
H 0.2236 -4.0902 -1.2788
SMILES: CC(=O)NC#Cc1cnncn1

35
C15H11N7O2
C 0.2585 0.0335 0.7631
C -0.2922 0.7469 2.9761
H -0.4376 0.5111 4.0232
N -0.4801 2.0067 2.6379
C 0.0641 2.9627 -1.2533
O -0.4788 5.1839 -0.6763
H 4.3304 -1.4802 -1.5370
N -2.4122 -0.8878 0.1502
C -0.2960 2.3211 1.3377
H -2.3097 -4.1205 -0.5314
H -4.3431 -0.6832 0.7162
C 2.9466 -0.2528 -0.4281
C 0.5886 -1.0060 -0.2394
N 1.8543 -1.0229 -0.7965
N -3.6491 -1.3365 0.4049
H -0.7192 5.6973 0.1046
H -4.7368 -3.1593 0.3315
H 4.9906 0.0451 -0.9025
C 0.1025 -2.9406 -1.5421
C -2.5744 -3.1170 -0.2507
C -3.7978 -2.6596 0.1766
H 0.1934 3.2781 -2.2800
N 0.5158 -3.7382 -2.2767
H 1.9872 -1.6475 -1.5774
C 0.0706 -0.2789 2.0842
H 3.9082 0.0501 -2.3072
C -1.7433 -1.9734 -0.2399
N -0.4902 3.6258 0.9903
N 0.2522 1.7116 -0.9469
C -0.3319 -1.9287 -0.6306
C 4.1243 -0.4269 -1.3516
H 0.1932 -1.2915 2.4403
C -0.3102 3.9181 -0.2599
O 2.9471 0.4875 0.5274
C 0.0752 1.3720 0.3632
SMILES: CC(=O)N/C(=C(\C#N)c1cc[nH]n1)c1ccnc2nc(O)cnc12

48
C15H29N3O
H 0.1087 -3.6228 0.3980
C 0.1960 1.5506 1.7386
H -3.2973 -1.6246 -2.4242
C -2.4179 0.2944 -2.0868
H -3.2773 0.5867 -1.4645
C 0.4998 -3.2914 -0.5661
H -0.1532 -3.6720 -1.3506
H 3.8646 1.8962 -1.6066
C 0.6377 -1.7639 -0.6159
H -1.5955 -1.5346 -2.8421
N 1.0908 1.7590 -0.5076
H 2.0084 -0.3484 0.3654
H 2.6740 -1.9504 0.0747
H 0.5531 0.7618 4.2556
C 0.1649 1.2711 0.4280
H -1.7999 0.5691 0.4407
C -0.9150 0.4085 -0.1865
H 0.9725 2.1819 2.1580
N -1.1772 0.8671 -1.5618
H 0.8543 1.5362 -1.4613
N -0.7904 1.0056 2.6182
C -0.7021 -1.1270 -0.1275
H 2.4890 2.6436 -2.4313
C -2.3346 -1.2195 -2.1076
H 0.3856 -1.7400 -2.7887
H 2.0471 -1.8748 -2.2327
H 1.2132 -0.3243 -2.1643
H -2.8061 -1.4685 -0.0452
H -2.0420 2.6754 2.4858
C 2.2825 2.3854 -0.2765
H -0.8910 2.7531 3.8348
H -2.5808 0.6906 -3.0887
H 1.5105 -1.7019 1.3753
O 2.6890 2.6798 0.8320
H -1.9402 -2.8271 -0.7139
H -1.3032 1.8735 -1.5242
C 1.7700 -1.4079 0.3570
H -0.9169 -0.2360 4.2930
C 1.0869 -1.3946 -2.0325
C -1.5396 2.0848 3.2495
C -1.9861 -1.7407 -0.7176
C -0.1527 0.1847 3.6402
H 3.5756 3.6232 -1.4195
H -0.7283 -1.3533 0.9440
H -2.2903 1.6617 3.9162
C 3.0899 2.6577 -1.5241
H 0.3930 -0.6293 3.1680
H 1.4803 -3.7486 -0.7050
SMILES: CC(=O)N/C(=C/N(C)C)[C@H]1NCCC[C@H]1C(C)(C)C

48
C15H29N3O
C 0.6450 0.4797 1.4344
H 0.6450 0.1456 -3.8256
H -2.8698 1.1082 3.1129
H 0.5422 2.4846 2.2437
H -0.7897 -1.9830 -1.5817
H 2.9001 2.1219 -0.6898
H -0.7361 1.6358 0.2721
H -2.0604 2.3333 2.1455
C 1.9269 1.9676 -0.2201
H 3.1601 -0.0488 2.2878
H 2.2386 -1.4336 0.2823
H -0.9488 -4.1133 -1.1371
H 1.5338 -0.5858 -1.0999
C -0.6778 0.6010 0.6274
H -1.8363 -0.5552 1.7993
H -1.0251 1.4429 -1.8939
H -0.5272 -0.5163 -4.9742
C -0.8151 -0.2280 -0.6211
H 3.1346 1.7150 2.1723
H 4.0802 0.7754 1.0264
C -2.6042 -0.4906 -3.3511
N -1.1884 -0.4157 -2.9959
C 3.1482 0.7935 1.5931
C -1.9600 1.3216 2.5514
C -0.4074 0.1222 -4.1004
N -1.8858 0.3911 1.4341
C 2.2501 -0.5016 -0.2868
H -3.1652 -0.9012 -2.5145
C -0.7320 1.2437 3.4420
C 0.5327 1.4549 2.6189
C -1.0010 0.3585 -1.8135
H -2.7250 -1.1420 -4.2161
C -0.6205 -3.9764 -0.1089
H 1.3987 1.3484 3.2690
C -0.7579 -2.5508 0.3712
H -0.7217 1.1406 -4.3694
O -0.8148 -2.2886 1.5623
N -0.7791 -1.6329 -0.6320
H 0.6835 -0.5327 1.8459
H 1.7108 2.8490 0.3847
H -1.1919 -4.6205 0.5522
H -0.6990 0.2570 3.9123
H -3.0183 0.4963 -3.5963
H 0.4286 -4.2624 -0.0382
H -0.7867 1.9852 4.2426
H 1.1841 1.9034 -1.0145
H 3.2415 -0.3915 -0.7301
C 1.9606 0.6943 0.6276
SMILES: CC(=O)N/C(=C\N(C)C)[C@H]1NCCC[C@@H]1C(C)(C)C

26
C7H7F3N4O3S2
H 2.1653 -1.5579 -0.3064
N 4.2165 1.4972 1.9248
C 2.7115 1.2463 0.3759
O -1.6241 0.6694 -2.4219
N 2.6010 0.2321 1.1950
H 0.7447 -0.4673 1.0940
H -1.2621 -0.6073 3.7855
O -2.3810 -0.6582 1.4030
H 0.5343 0.3324 -2.4047
C -0.3944 -0.0409 -0.5626
H -2.5280 0.1100 -0.5881
C -0.6913 -1.1370 3.0281
S 1.8114 1.6378 -1.0368
F -2.6528 0.9361 -4.2948
F -3.0815 -0.8421 -3.1559
C -1.1961 -0.7222 1.6696
C -1.5920 0.2082 -1.1082
H 0.3706 -0.9440 3.1647
O 3.6734 2.0831 0.7273
N -0.2095 -0.4453 0.7612
C -2.7866 0.4522 -3.0755
H -0.8765 -2.2025 3.1528
S 1.8328 -1.3969 -1.5916
F -3.8138 1.0579 -2.4851
C 0.8514 0.1049 -1.3877
N 3.5769 0.4539 2.1376
SMILES: CC(=O)N/C(=C/OC(F)(F)F)[C@H](S)Sc1nnno1

19
C5H5N5O4
O -1.6167 -3.1351 2.0236
H -1.6610 2.6791 -1.1180
C -0.0948 1.6706 -0.0944
C -1.1412 2.7451 -0.1628
H 0.3678 -2.7933 0.6903
O 1.0930 1.8664 -0.1752
H -0.6563 3.7110 -0.0812
O 3.4107 -1.1569 -1.0888
N -0.6275 0.3882 0.0604
N 1.5884 -0.3410 -1.8758
C 0.1281 -0.7525 0.1275
N 2.7770 -0.5712 -2.1882
C 1.4220 -0.7674 -0.5711
H -1.8771 2.6286 0.6313
N -1.4766 -2.0840 1.4207
O -2.3247 -1.1846 1.3881
H -1.5773 0.2808 0.3891
C -0.2462 -1.9115 0.7087
N 2.5126 -1.2724 -0.0843
SMILES: CC(=O)N/C(=C\[N+](=O)[O-])c1nnon1